Heats of reaction, calculated (isolated molecules, 298.15 K, from a machine-learned potential, ±3 kJ/mol)

| reaction | heat of reaction (kJ/mol) |
| --- | --- |
| C=Cc1ccc(C(=O)OC)o1 + ClCl → C=Cc1cc(Cl)c(C(=O)OC)o1 + Cl | -103.0 |
| C=Cc1ccc(C(=O)OC)o1 + O[N+](=O)[O-] → C=Cc1cc([N+](=O)[O-])c(C(=O)OC)o1 + O | -85.9 |
| C=Cc1ccc(C=C)o1 + Br → C=Cc1ccc(C(C)Br)o1 | -60.8 |
| C=Cc1ccc(C=C)o1 + C=CC=C → C=Cc1ccc(C2CC=CCC2)o1 | -153.0 |
| C=Cc1ccc(CC)o1 + Cl → CCc1ccc(C(C)Cl)o1 | -51.7 |
| C=Cc1ccc(CC)o1 + ClCl → C=Cc1oc(CC)cc1Cl + Cl | -113.7 |
| C=Cc1ccc(Cl)o1 + Br → Clc1ccc(CCBr)o1 | -56.7 |
| C=Cc1ccc(Cl)o1 + [H][H] → CCc1ccc(Cl)o1 | -115.0 |